Conformers (computed, isolated molecules, atoms numbered as in the SMILES, hydrogens last, from a machine-learned potential, ±0.1 kcal/mol)

**OCc1ccc2nc(-c3ccccc3)[nH]c2c1**

| conformer | shape | ΔE (kcal/mol) |
| --- | --- | --- |
| 1 | H18-O1-C2-C3 -51°; O1-C2-C3-C4 110°; N7-C8-C9-C10 2° | 0.00 |
| 2 | H18-O1-C2-C3 -179°; O1-C2-C3-C4 -178°; N7-C8-C9-C10 179° | 0.52 |
| 3 | H18-O1-C2-C3 169°; O1-C2-C3-C4 -44°; N7-C8-C9-C10 -3° | 1.39 |

**OCc1ccc2nc(C(F)(F)F)[nH]c2c1**

| conformer | shape | ΔE (kcal/mol) |
| --- | --- | --- |
| 1 | H16-O1-C2-C3 62°; O1-C2-C3-C4 -152°; N7-C8-C9-F10 -173° | 0.00 |
| 2 | H16-O1-C2-C3 179°; O1-C2-C3-C4 179°; N7-C8-C9-F10 -63° | 0.28 |
| 3 | H16-O1-C2-C3 171°; O1-C2-C3-C4 -43°; N7-C8-C9-F10 -179° | 1.31 |